Torsional energies (computed, gas phase, the rest relaxed at each angle, atoms numbered as in the SMILES, hydrogens last, ±0.1 kcal/mol):

C[C@@](O)(F)C#N:

| C1-C2-O3-H10 angle (degrees) | relative energy (kcal/mol) |
| --- | --- |
| 0 | 3.3 |
| 30 | 2.0 |
| 60 | 2.0 |
| 90 | 3.1 |
| 120 | 3.3 |
| 150 | 1.4 |
| 180 | 0.0 |
| 210 | 0.8 |
| 240 | 2.9 |
| 270 | 4.1 |
| 300 | 4.2 |
| 330 | 4.1 |

C=C(C)[C@@H](Br)CC:

| C2-C4-C6-C7 angle (degrees) | relative energy (kcal/mol) |
| --- | --- |
| 0 | 7.2 |
| 30 | 3.1 |
| 60 | 0.0 |
| 90 | 2.2 |
| 120 | 4.0 |
| 150 | 1.5 |
| 180 | 0.5 |
| 210 | 3.9 |
| 240 | 5.8 |
| 270 | 3.6 |
| 300 | 3.2 |
| 330 | 4.8 |